Proton affinities, calculated (isolated molecules, 298.15 K, ±1.9 kJ/mol)

Cc1ccc(NN)cc1:

ion formed: atom; proton affinity (kJ/mol)
Cc1ccc([NH2+]N)cc1: N; 900.6
Cc1ccc(N[NH3+])cc1: N; 884.7

OC1CCCCCCN1:

OC1CCCCCC[NH2+]1: N; 950.6

CCCC#CCC#N:

CCCC#CCC#[NH+]: N; 790.2

Sc1ccc(Cl)o1:

[SH2+]c1ccc(Cl)o1: S; 754.5

FC1COC(S)C1:

FC1COC([SH2+])C1: S; 811.0
FC1C[OH+]C(S)C1: O; 803.8

NC=NO:

NC=[NH+]O: N; 897.3
NC=N[OH2+]: O; 762.5